## Calculated torsional energies (isolated molecules, the rest relaxed at each angle, atoms numbered as in the SMILES, hydrogens last, machine-learned potential, ±0.4 kJ/mol)

### CC(C)(C)[C@@H]1NC(=O)NC1=O

| C1-C2-C5-N6 angle (degrees) | torsional energy (kJ/mol) |
| --- | --- |
| -150 | 9 |
| -120 | 27 |
| -90 | 15 |
| -60 | 0 |
| -30 | 10 |
| 0 | 27 |
| 30 | 14 |
| 60 | 0 |
| 90 | 10 |
| 120 | 27 |
| 150 | 15 |
| 180 | 0 |

### CS[C@@H]1O[C@@H]1C=O

| O4-C5-C6-O7 angle (degrees) | torsional energy (kJ/mol) |
| --- | --- |
| -150 | 10 |
| -120 | 18 |
| -90 | 23 |
| -60 | 23 |
| -30 | 18 |
| 0 | 15 |
| 30 | 17 |
| 60 | 21 |
| 90 | 17 |
| 120 | 6 |
| 150 | 0 |
| 180 | 2 |